# Reaction energies (computed, gas phase, 298.15 K, ±0.02 to 0.06 eV)

reaction: type | ΔH (eV) | ΔG (eV) | log10 K
C=CCC(C=C)OC=Cc1ccc(C#N)cc1 + Br ⇌ C=CCC(C=C)OCC(Br)c1ccc(C#N)cc1: addition of hydrogen bromide to the C=C bond | -0.416 | 0.062 | -1.1
C=CCC(C=C)OC=Cc1ccc(C#N)cc1 + C=CC=C ⇌ C=CC(CC1CC=CCC1)OC=Cc1ccc(C#N)cc1: Diels-Alder reaction with 1,3-butadiene | -1.633 | -0.935 | 15.8
C=CCC(C=C)OC=Cc1ccc(C#N)cc1 + O ⇌ C=CCC(C=C)OCC(O)c1ccc(C#N)cc1: addition of water to the C=C bond | -0.214 | 0.276 | -4.7
C=CCC(C=C)OC=Cc1ccc(C#N)cc1 + BrBr ⇌ C=CCC(C=C)OC(Br)C(Br)c1ccc(C#N)cc1: addition of bromine to the C=C bond | -1.081 | -0.560 | 9.5
C=CCC(C=C)OC=Cc1ccc(C#N)cc1 + Cl ⇌ C=CCC(C=C)OCC(Cl)c1ccc(C#N)cc1: addition of hydrogen chloride to the C=C bond | -0.270 | 0.213 | -3.6
C=CCC(C=C)OC=Cc1ccc(C#N)cc1 + [H][H] ⇌ C=CC(CCC)OC=Cc1ccc(C#N)cc1: hydrogenation of the C=C bond | -1.260 | -0.871 | 14.7
C=CCC(C=C)OC=Cc1ccc(C#N)cc1 + Cl ⇌ C=CCC(C=C)OC(Cl)Cc1ccc(C#N)cc1: addition of hydrogen chloride to the C=C bond | -0.611 | -0.143 | 2.4
C=CCC(C=C)OC=Cc1ccc(C#N)cc1 + Br ⇌ C=CC(CC(C)Br)OC=Cc1ccc(C#N)cc1: addition of hydrogen bromide to the C=C bond | -0.838 | -0.335 | 5.7
c1occ2c1CCC2 + ClCl ⇌ ClC1Cc2cocc2C1 + Cl: chlorination of a saturated carbon | -1.332 | -1.310 | 22.1
c1occ2c1CCC2 + ClCl ⇌ ClC1CCc2cocc21 + Cl: chlorination of a saturated carbon | -1.310 | -1.289 | 21.8
c1occ2c1CCC2 + ClCl ⇌ Clc1occ2c1CCC2 + Cl: chlorination of the aromatic ring | -1.182 | -1.166 | 19.7
c1occ2c1CCC2 + O[N+](=O)[O-] ⇌ O=[N+]([O-])c1occ2c1CCC2 + O: nitration of the aromatic ring with nitric acid | -1.200 | -1.148 | 19.4
O=[N+]([O-])c1cnc(Cl)nc1 + 3 [H][H] ⇌ Nc1cnc(Cl)nc1 + 2 O: reduction of the nitro group with hydrogen | -4.943 | -4.818 | 81.4
O=[N+]([O-])c1cnc(Cl)nc1 + ClCl ⇌ O=[N+]([O-])c1cnc(Cl)nc1Cl + Cl: chlorination of the aromatic ring | -1.042 | -1.035 | 17.5
O=[N+]([O-])c1cnc(Cl)nc1 + O[N+](=O)[O-] ⇌ O=[N+]([O-])c1cnc(Cl)nc1[N+](=O)[O-] + O: nitration of the aromatic ring with nitric acid | -0.725 | -0.678 | 11.5
NC(=O)c1cnc(Cl)o1 + ClCl ⇌ NC(=O)c1oc(Cl)nc1Cl + Cl: chlorination of the aromatic ring | -1.061 | -1.044 | 17.6
NC(=O)c1cnc(Cl)o1 + O ⇌ N + O=C(O)c1cnc(Cl)o1: hydrolysis of the C(=O)-N bond | 0.155 | 0.176 | -3.0
NC(=O)c1cnc(Cl)o1 + C ⇌ Cc1cnc(Cl)o1 + NC=O: exchange of groups with methane | 0.249 | 0.153 | -2.6
NC(=O)c1cnc(Cl)o1 + O[N+](=O)[O-] ⇌ NC(=O)c1oc(Cl)nc1[N+](=O)[O-] + O: nitration of the aromatic ring with nitric acid | -0.887 | -0.799 | 13.5
C=CC(OC=N)C(C)(C)C + C ⇌ C=CC(C)OC=N + CC(C)C: exchange of groups with methane | 0.187 | 0.115 | -1.9
C=CC(OC=N)C(C)(C)C + BrBr ⇌ CC(C)(C)C(OC=N)C(Br)CBr: addition of bromine to the C=C bond | -1.072 | -0.534 | 9.0
C=CC(OC=N)C(C)(C)C + C ⇌ C=C + CC(OC=N)C(C)(C)C: exchange of groups with methane | 0.173 | 0.143 | -2.4
C=CC(OC=N)C(C)(C)C + [H][H] ⇌ C=CC(OCN)C(C)(C)C: hydrogenation of the C=N bond | -0.663 | -0.312 | 5.3
C=CC(OC=N)C(C)(C)C + ClCl ⇌ C=CC(Cl)(OC=N)C(C)(C)C + Cl: chlorination of a saturated carbon | -1.215 | -1.158 | 19.6
C=CC(OC=N)C(C)(C)C + Br ⇌ CC(Br)C(OC=N)C(C)(C)C: addition of hydrogen bromide to the C=C bond | -0.693 | -0.192 | 3.2
C=CC(OC=N)C(C)(C)C + O ⇌ CC(C)(C)C(CCO)OC=N: addition of water to the C=C bond | -0.431 | 0.098 | -1.6
C=CC(OC=N)C(C)(C)C + Cl ⇌ CC(C)(C)C(CCCl)OC=N: addition of hydrogen chloride to the C=C bond | -0.655 | -0.191 | 3.2
CC(=O)CC=C=CCN + C ⇌ CC(C)=O + CC=C=CCN: exchange of groups with methane | 0.088 | -0.010 | 0.2
CC(=O)CC=C=CCN + [H][H] ⇌ CC(O)CC=C=CCN: hydrogenation of the C=O bond | -0.753 | -0.281 | 4.8
CC(=O)CC=C=CCN + C=CC=C ⇌ CC(=O)CC1CC=CCC1=CCN: Diels-Alder reaction with 1,3-butadiene | -2.179 | -1.517 | 25.6
CC(=O)CC=C=CCN + O ⇌ CC(O)(O)CC=C=CCN: hydration of the carbonyl group | -0.452 | 0.140 | -2.4
CC(=O)CC=C=CCN + ClCl ⇌ CC(=O)CC=C=CC(N)Cl + Cl: chlorination of a saturated carbon | -1.454 | -1.414 | 23.9
CC(=O)CC=C=CCN + C=CC=C ⇌ CC(=O)CC=C1CC=CCC1CN: Diels-Alder reaction with 1,3-butadiene | -2.262 | -1.571 | 26.6
CC(=O)CC=C=CCN + C#N ⇌ CC(O)(C#N)CC=C=CCN: addition of hydrogen cyanide to the carbonyl group | -0.593 | -0.027 | 0.5
CC(=O)CC=C=CCN + ClCl ⇌ NCC=C=CCC(=O)CCl + Cl: chlorination of a saturated carbon | -1.120 | -1.040 | 17.6
O=C(O)c1ccc2nc(Br)[nH]c2c1 + O[N+](=O)[O-] ⇌ O=C(O)c1cc([N+](=O)[O-])c2nc(Br)[nH]c2c1 + O: nitration of the aromatic ring with nitric acid | -1.035 | -0.977 | 16.5
O=C(O)c1ccc2nc(Br)[nH]c2c1 + ClCl ⇌ O=C(O)c1cc(Cl)c2nc(Br)[nH]c2c1 + Cl: chlorination of the aromatic ring | -1.184 | -1.163 | 19.7
O=C(O)c1ccc2nc(Br)[nH]c2c1 + ClCl ⇌ O=C(O)c1cc2[nH]c(Br)nc2cc1Cl + Cl: chlorination of the aromatic ring | -0.967 | -0.944 | 16.0
O=C(O)c1ccc2nc(Br)[nH]c2c1 + CN ⇌ CNC(=O)c1ccc2nc(Br)[nH]c2c1 + O: condensation of the acid with methylamine | -0.249 | -0.216 | 3.7
O=C(O)c1ccc2nc(Br)[nH]c2c1 + O[N+](=O)[O-] ⇌ O=C(O)c1cc2[nH]c(Br)nc2cc1[N+](=O)[O-] + O: nitration of the aromatic ring with nitric acid | -0.953 | -0.886 | 15.0
O=C(O)c1ccc2nc(Br)[nH]c2c1 + C ⇌ Cc1ccc2nc(Br)[nH]c2c1 + O=CO: exchange of groups with methane | 0.469 | 0.347 | -5.9
O=C(O)c1ccc2nc(Br)[nH]c2c1 + CO ⇌ COC(=O)c1ccc2nc(Br)[nH]c2c1 + O: esterification with methanol | -0.215 | -0.158 | 2.7
O=C(O)c1ccc2nc(Br)[nH]c2c1 ⇌ Brc1nc2ccccc2[nH]1 + O=C=O: loss of carbon dioxide | -0.149 | -0.615 | 10.4
CC(=O)NCS(C)=O + ClCl ⇌ CC(=O)NC(Cl)S(C)=O + Cl: chlorination of a saturated carbon | -1.184 | -1.162 | 19.6
CC(=O)NCS(C)=O + C ⇌ CC + CS(=O)CNC=O: exchange of groups with methane | 0.406 | 0.398 | -6.7
CC(=O)NCS(C)=O + ClCl ⇌ CC(=O)NCS(=O)CCl + Cl: chlorination of a saturated carbon | -1.058 | -1.025 | 17.3
CC(=O)NCS(C)=O + O ⇌ CC(=O)O + CS(=O)CN: hydrolysis of the C(=O)-N bond | 0.239 | 0.189 | -3.2
CCc1ccc(-c2ccc(Cl)cc2)o1 + ClCl ⇌ CCc1oc(-c2ccc(Cl)cc2)cc1Cl + Cl: chlorination of the aromatic ring | -1.168 | -1.148 | 19.4
CCc1ccc(-c2ccc(Cl)cc2)o1 + O[N+](=O)[O-] ⇌ CCc1ccc(-c2ccc(Cl)c([N+](=O)[O-])c2)o1 + O: nitration of the aromatic ring with nitric acid | -1.019 | -0.955 | 16.1
CCc1ccc(-c2ccc(Cl)cc2)o1 + ClCl ⇌ CC(Cl)c1ccc(-c2ccc(Cl)cc2)o1 + Cl: chlorination of a saturated carbon | -1.254 | -1.219 | 20.6
CCc1ccc(-c2ccc(Cl)cc2)o1 + ClCl ⇌ ClCCc1ccc(-c2ccc(Cl)cc2)o1 + Cl: chlorination of a saturated carbon | -1.221 | -1.199 | 20.3
CCc1ccc(-c2ccc(Cl)cc2)o1 + C ⇌ CC + Cc1ccc(-c2ccc(Cl)cc2)o1: exchange of groups with methane | 0.107 | 0.060 | -1.0
CCc1ccc(-c2ccc(Cl)cc2)o1 + ClCl ⇌ CCc1ccc(-c2ccc(Cl)cc2Cl)o1 + Cl: chlorination of the aromatic ring | -1.163 | -1.130 | 19.1
CCc1ccc(-c2ccc(Cl)cc2)o1 + O[N+](=O)[O-] ⇌ CCc1oc(-c2ccc(Cl)cc2)cc1[N+](=O)[O-] + O: nitration of the aromatic ring with nitric acid | -1.239 | -1.169 | 19.8
O=CC1CC(F)OC1=O + ClCl ⇌ O=CC1CC(F)(Cl)OC1=O + Cl: chlorination of a saturated carbon | -1.191 | -1.159 | 19.6
O=CC1CC(F)OC1=O + [H][H] ⇌ O=C1OC(F)CC1CO: hydrogenation of the C=O bond | -0.892 | -0.497 | 8.4
O=CC1CC(F)OC1=O + CN ⇌ CN=CC1CC(F)OC1=O + O: imine formation with methylamine | -0.289 | -0.229 | 3.9
O=CC1CC(F)OC1=O + OO ⇌ O=C(O)C1CC(F)OC1=O + O: oxidation of the C(=O)-H group with hydrogen peroxide | -3.784 | -3.696 | 62.5
O=CC1CC(F)OC1=O + C ⇌ C=O + CC1CC(F)OC1=O: exchange of groups with methane | 0.347 | 0.303 | -5.1
O=CC1CC(F)OC1=O + O ⇌ O=C1OC(F)CC1C(O)O: hydration of the carbonyl group | -0.481 | 0.047 | -0.8
O=CC1CC(F)OC1=O + C#N ⇌ N#CC(O)C1CC(F)OC1=O: addition of hydrogen cyanide to the carbonyl group | -0.647 | -0.137 | 2.3
O=CC1CC(F)OC1=O + ClCl ⇌ O=CC1C(=O)OC(F)C1Cl + Cl: chlorination of a saturated carbon | -1.089 | -1.061 | 17.9
COc1cncc(Cc2cc(O)cc3cccc(S(C)(=O)=O)c23)c1 + O[N+](=O)[O-] ⇌ COc1cncc(Cc2cc(O)cc3ccc([N+](=O)[O-])c(S(C)(=O)=O)c23)c1 + O: nitration of the aromatic ring with nitric acid | -0.872 | -0.807 | 13.6
COc1cncc(Cc2cc(O)cc3cccc(S(C)(=O)=O)c23)c1 + ClCl ⇌ COc1cncc(Cc2cc(O)cc3ccc(Cl)c(S(C)(=O)=O)c23)c1 + Cl: chlorination of the aromatic ring | -1.013 | -0.985 | 16.7
COc1cncc(Cc2cc(O)cc3cccc(S(C)(=O)=O)c23)c1 + C ⇌ COc1cncc(C)c1 + Cc1cc(O)cc2cccc(S(C)(=O)=O)c12: exchange of groups with methane | 0.140 | -0.038 | 0.6
COc1cncc(Cc2cc(O)cc3cccc(S(C)(=O)=O)c23)c1 + O[N+](=O)[O-] ⇌ COc1cc(Cc2cc(O)cc3cccc(S(C)(=O)=O)c23)cnc1[N+](=O)[O-] + O: nitration of the aromatic ring with nitric acid | -1.060 | -1.005 | 17.0
COc1cncc(Cc2cc(O)cc3cccc(S(C)(=O)=O)c23)c1 + ClCl ⇌ COc1cncc(C(Cl)c2cc(O)cc3cccc(S(C)(=O)=O)c23)c1 + Cl: chlorination of a saturated carbon | -1.242 | -1.207 | 20.4
COc1cncc(Cc2cc(O)cc3cccc(S(C)(=O)=O)c23)c1 + ClCl ⇌ COc1cncc(Cc2cc(O)cc3cccc(S(=O)(=O)CCl)c23)c1 + Cl: chlorination of a saturated carbon | -0.933 | -0.906 | 15.3
COc1cncc(Cc2cc(O)cc3cccc(S(C)(=O)=O)c23)c1 + ClCl ⇌ COc1cnc(Cl)c(Cc2cc(O)cc3cccc(S(C)(=O)=O)c23)c1 + Cl: chlorination of the aromatic ring | -1.312 | -1.280 | 21.6
N#Cc1ccc(CCCN)cc1 + C ⇌ CCCN + Cc1ccc(C#N)cc1: exchange of groups with methane | 0.167 | 0.031 | -0.5
N#Cc1ccc(CCCN)cc1 + O[N+](=O)[O-] ⇌ N#Cc1ccc(CCCN)cc1[N+](=O)[O-] + O: nitration of the aromatic ring with nitric acid | -1.051 | -0.974 | 16.5
N#Cc1ccc(CCCN)cc1 + ClCl ⇌ N#Cc1ccc(C(Cl)CCN)cc1 + Cl: chlorination of a saturated carbon | -1.289 | -1.257 | 21.2
N#Cc1ccc(CCCN)cc1 + O ⇌ NCCCc1ccc(C(N)=O)cc1: addition of water to the C≡N bond | -0.738 | -0.242 | 4.1
N#Cc1ccc(CCCN)cc1 + C ⇌ C#N + Cc1ccc(CCCN)cc1: exchange of groups with methane | 0.439 | 0.388 | -6.6
N#Cc1ccc(CCCN)cc1 + ClCl ⇌ N#Cc1ccc(CC(Cl)CN)cc1 + Cl: chlorination of a saturated carbon | -1.382 | -1.344 | 22.7
N#Cc1ccc(CCCN)cc1 + O[N+](=O)[O-] ⇌ N#Cc1ccc(CCCN)c([N+](=O)[O-])c1 + O: nitration of the aromatic ring with nitric acid | -1.137 | -1.053 | 17.8
N#Cc1ccc(CCCN)cc1 + ClCl ⇌ N#Cc1ccc(CCCN)c(Cl)c1 + Cl: chlorination of the aromatic ring | -1.258 | -1.224 | 20.7